Isomers of C15H23BN2O4 (calculated, gas phase, 298.15 K, ±0.04 eV):

isomer: ΔH relative to the lowest isomer listed (eV)
CC(=O)CC(C)(C)[C@]1(O)Cc2c(B(O)O)cccc2[C@H](N)N1: 0.000
COB(O)c1cccc(O[C@H]2CCNC[C@H](NC(C)=O)C2)c1: 0.624